Computed bonds broken and formed (isolated molecules, 298.15 K, bond dissociation enthalpies in kcal/mol, from a machine-learned potential, ±0.5 kcal/mol):

NCCCc1cccc(C(=O)O)c1 + chlorine, ClCl -> NCCCc1cc(Cl)cc(C(=O)O)c1 + hydrogen chloride, Cl; broken C-H in NCCCc1cccc(C(=O)O)c1 112.7, Cl-Cl in chlorine, ClCl 57.8; formed C-Cl in NCCCc1cc(Cl)cc(C(=O)O)c1 95.8, H-Cl in hydrogen chloride, Cl 103.0; ΔH 170.5 - 198.8 = -28.3 kcal/mol

NC1CN(S)CCO1 + hydrogen fluoride, F -> NC1CN(F)CCO1 + hydrogen sulfide, S; broken N-S in NC1CN(S)CCO1 62.6, F-H in hydrogen fluoride, F 136.3; formed N-F in NC1CN(F)CCO1 71.1, S-H in hydrogen sulfide, S 90.9; ΔH 198.9 - 162.0 = 36.9 kcal/mol

ClCCCCC1CC1 + hydrogen, [H][H] -> CCCC1CC1 + chloromethane, CCl; broken C-C in ClCCCCC1CC1 88.6, H-H in hydrogen, [H][H] 104.1; formed C-H in CCCC1CC1 101.4, C-H in chloromethane, CCl 99.1; ΔH 192.7 - 200.5 = -7.8 kcal/mol

CC(C)(C)C=NCc1ccccc1 + chlorine, ClCl -> hydrogen chloride, Cl + CC(C)(C=NCc1ccccc1)CCl; broken H-C in CC(C)(C)C=NCc1ccccc1 102.2, Cl-Cl in chlorine, ClCl 57.8; formed H-Cl in hydrogen chloride, Cl 103.0, C-Cl in CC(C)(C=NCc1ccccc1)CCl 85.5; ΔH 160.0 - 188.5 = -28.5 kcal/mol